# Calculated conformers of O=C(Oc1ncc[nH]1)C1CCCCCC1 (isolated molecules, atoms numbered as in the SMILES, hydrogens last, machine-learned potential, ±0.1 kcal/mol)

| conformer | shape | energy above the lowest (kcal/mol) |
| --- | --- | --- |
| 1 | O1-C2-O3-C4 -3°; C2-O3-C4-N5 -177°; O1-C2-C9-C10 111°; hydrogen bond N8-H···O1 2.03 Å | 0.00 |
| 2 | O1-C2-O3-C4 -2°; C2-O3-C4-N5 -178°; O1-C2-C9-C10 102°; hydrogen bond N8-H···O1 2.02 Å | 0.38 |
| 3 | O1-C2-O3-C4 1°; C2-O3-C4-N5 179°; O1-C2-C9-C10 -99°; hydrogen bond N8-H···O1 2.02 Å | 0.51 |
| 4 | O1-C2-O3-C4 -1°; C2-O3-C4-N5 -179°; O1-C2-C9-C10 -132°; hydrogen bond N8-H···O1 2.03 Å | 0.65 |
| 5 | O1-C2-O3-C4 0°; C2-O3-C4-N5 180°; O1-C2-C9-C10 -126°; hydrogen bond N8-H···O1 2.03 Å | 0.65 |